Enthalpies of isomers (computed, isolated molecules, 298.15 K):

C2H5ClN2 (±0.6 kJ/mol):

isomer: enthalpy above the lowest of these (kJ/mol)
C/N=N/CCl: 0
C/N=N\CCl: 40

C7H8BNO2 (±2 kJ/mol):

CC#Cc1ccc(B(O)O)[nH]1: 0
N#C/C=C/C=C/C=C/B(O)O: 15
C#CCc1ccc(B(O)O)[nH]1: 27
O=C(O)BCc1ccncc1: 203
O=[N+]([O-])BCc1ccccc1: 422

C9H14S3 (±0.9 kJ/mol):

C=C[C@H]1CC[C@H]2SCS[C@H]2[C@@H]1S: 0
C=C[C@H]1CC[C@H]2SCS[C@@H]2[C@H]1S: 6
C=C[C@H]1CC[C@H]2SCS[C@H]2[C@H]1S: 10
C=C[C@H]1CC[C@H]2SCS[C@@H]2[C@@H]1S: 26

C14H17NO3 (±1.2 kJ/mol):

C=C[C@H](NC(C)=O)OC/C=C\Oc1ccccc1: 0
C=C[C@H](NC(C)=O)OC/C=C/Oc1ccccc1: 5